## Reaction energies (computed, gas phase, 298.15 K, ±2 to 4 kJ/mol)

| reaction | ΔH (kJ/mol) |
| --- | --- |
| COc1ccc(C(O)(CN)OC)cc1 + ClCl = COc1ccc(C(O)(CN)OCCl)cc1 + Cl | -129.9 |
| COc1ccc(C(O)(CN)OC)cc1 + C = CN + COc1ccc(C(C)(O)OC)cc1 | 37.0 |
| COc1ccc(C(O)(CN)OC)cc1 + ClCl = COc1ccc(C(O)(OC)C(N)Cl)cc1 + Cl | -124.4 |
| COc1ccc(C(O)(CN)OC)cc1 + O[N+](=O)[O-] = COc1ccc(C(O)(CN)OC)c([N+](=O)[O-])c1 + O | -105.9 |
| COc1ccc(C(O)(CN)OC)cc1 = COC(=CN)c1ccc(OC)cc1 + O | 62.9 |
| COc1ccc(C(O)(CN)OC)cc1 + C = CCN + COc1ccc(C(O)OC)cc1 | 49.9 |
| COc1ccc(C(O)(CN)OC)cc1 + ClCl = COc1ccc(C(O)(CN)OC)c(Cl)c1 + Cl | -111.3 |
| COc1ccc(C(O)(CN)OC)cc1 + ClCl = COc1ccc(C(O)(CN)OC)cc1Cl + Cl | -116.5 |
| COc1ccc(CC(O)(OC)B(O)O)cc1 + O[N+](=O)[O-] = COc1ccc(CC(O)(OC)B(O)O)c([N+](=O)[O-])c1 + O | -110.6 |
| COc1ccc(CC(O)(OC)B(O)O)cc1 + C = CCc1ccc(OC)cc1 + COC(O)B(O)O | 39.9 |
| COc1ccc(CC(O)(OC)B(O)O)cc1 + ClCl = COc1ccc(C(Cl)C(O)(OC)B(O)O)cc1 + Cl | -121.8 |
| COc1ccc(CC(O)(OC)B(O)O)cc1 + C = COC(C)(O)B(O)O + COc1ccc(C)cc1 | 17.4 |
| COc1ccc(CC(O)(OC)B(O)O)cc1 + ClCl = COC(O)(Cc1ccc(OCCl)cc1)B(O)O + Cl | -122.9 |
| COc1ccc(CC(O)(OC)B(O)O)cc1 = COC(=Cc1ccc(OC)cc1)B(O)O + O | 46.5 |
| COc1ccc(CC(O)(OC)B(O)O)cc1 + ClCl = COc1ccc(CC(O)(OC)B(O)O)cc1Cl + Cl | -116.4 |
| COc1ccc(CC(O)(OC)B(O)O)cc1 + ClCl = COc1ccc(CC(O)(OC)B(O)O)c(Cl)c1 + Cl | -122.1 |
| C#CC(O)C(=O)CC#CC + C = C#CCO + CC#CCC(C)=O | 20.8 |
| C#CC(O)C(=O)CC#CC + [H][H] = C#CC(O)C(O)CC#CC | -74.8 |
| C#CC(O)C(=O)CC#CC + CN = C#CC(O)C(CC#CC)=NC + O | -9.6 |
| C#CC(O)C(=O)CC#CC + NO = C#CC(O)C(CC#CC)=NO + O | -38.3 |
| C#CC(O)C(=O)CC#CC + ClCl = C#CC(O)C(=O)C(Cl)C#CC + Cl | -95.0 |
| C#CC(O)C(=O)CC#CC + [H][H] = C#CC(O)C(=O)CC=CC | -165.5 |
| C#CC(O)C(=O)CC#CC = C#CC(=O)C(=O)CC#CC + [H][H] | 92.7 |
| C#CC(O)C(=O)CC#CC + [H][H] = C=CC(O)C(=O)CC#CC | -185.0 |
| C#CC(O)C(=O)CC(=C)C + [H][H] = C=CC(O)C(=O)CC(=C)C | -182.3 |
| C#CC(O)C(=O)CC(=C)C + C#N = C#CC(O)C(O)(C#N)CC(=C)C | -45.4 |
| C#CC(O)C(=O)CC(=C)C + CO = C#CC(O)C(O)(CC(=C)C)OC | -46.0 |
| C#CC(O)C(=O)CC(=C)C + O = C#CC(O)C(O)(O)CC(=C)C | -35.8 |
| C#CC(O)C(=O)CC(=C)C + [H][H] = C#CC(O)C(=O)CC(C)C | -121.7 |
| C#CC(O)C(=O)CC(=C)C + C=CC=C = C#CC(O)C(=O)CC1(C)CC=CCC1 | -162.9 |
| C#CC(O)C(=O)CC(=C)C + BrBr = C#CC(O)C(=O)CC(C)(Br)CBr | -115.7 |
| C#CC(O)C(=O)CC(=C)C + C = C#CC + C=C(C)CC(=O)CO | 3.1 |
| C#CC(O)C(C)=O + [H][H] = C#CC(O)C(C)O | -67.3 |
| C#CC(O)C(C)=O = C#CC(=O)C(C)=O + [H][H] | 89.3 |
| C#CC(O)C(C)=O + CN = C#CC(O)C(C)=NC + O | -9.7 |
| C#CC(O)C(C)=O + ClCl = C#CC(O)C(=O)CCl + Cl | -98.0 |
| C#CC(O)C(C)=O + ClCl = C#CC(O)(Cl)C(C)=O + Cl | -125.6 |
| C#CC(O)C(C)=O + [H][H] = C=CC(O)C(C)=O | -183.0 |
| C#CC(O)C(C)=O + NO = C#CC(O)C(C)=NO + O | -39.6 |
| C#CC(O)C(C)=O + CO = C#CC(O)C(C)(O)OC | -46.5 |
| C#CCC(=O)C(O)c1ccc(F)cc1 + NO = C#CCC(=NO)C(O)c1ccc(F)cc1 + O | -38.8 |
| C#CCC(=O)C(O)c1ccc(F)cc1 + O[N+](=O)[O-] = C#CCC(=O)C(O)c1ccc(F)cc1[N+](=O)[O-] + O | -107.5 |
| C#CCC(=O)C(O)c1ccc(F)cc1 + ClCl = C#CCC(=O)C(O)c1ccc(F)cc1Cl + Cl | -114.5 |
| C#CCC(=O)C(O)c1ccc(F)cc1 + CO = C#CCC(O)(OC)C(O)c1ccc(F)cc1 | -43.7 |
| C#CCC(=O)C(O)c1ccc(F)cc1 + C#N = C#CCC(O)(C#N)C(O)c1ccc(F)cc1 | -51.4 |
| C#CCC(=O)C(O)c1ccc(F)cc1 + [H][H] = C=CCC(=O)C(O)c1ccc(F)cc1 | -173.0 |
| C#CCC(=O)C(O)c1ccc(F)cc1 = C#CCC(=O)C(=O)c1ccc(F)cc1 + [H][H] | 80.8 |
| C#CCC(=O)C(O)c1ccc(F)cc1 + [H][H] = C#CCC(O)C(O)c1ccc(F)cc1 | -73.5 |